Conformers, calculated (gas phase, atoms numbered as in the SMILES, hydrogens last, from a machine-learned potential, ±0.1 kcal/mol)

**C=C(/C=C\B(O)O)CCO**

| conformer | shape | relative energy (kcal/mol) |
| --- | --- | --- |
| 1 | C1-C2-C3-C4 -56°; C3-C4-B5-O6 151°; C4-B5-O6-H15 178°; C4-B5-O7-H16 2°; C1-C2-C8-C9 117°; hydrogen bond O7-H···O10 1.91 Å | 0.00 |
| 2 | C1-C2-C3-C4 -54°; C3-C4-B5-O6 131°; C4-B5-O6-H15 -4°; C4-B5-O7-H16 2°; C1-C2-C8-C9 84°; hydrogen bond O7-H···O10 1.87 Å | 3.77 |
| 3 | C1-C2-C3-C4 105°; C3-C4-B5-O6 -174°; C4-B5-O6-H15 0°; C4-B5-O7-H16 -179°; C1-C2-C8-C9 97° | 8.66 |

**CP(C)C1CC[C@H]2CCNCC[C@@H]2CC1**

| conformer | shape | relative energy (kcal/mol) |
| --- | --- | --- |
| 1 | C1-P2-C4-C5 -165° | 0.00 |
| 2 | C1-P2-C4-C5 84° | 0.76 |
| 3 | C1-P2-C4-C5 -63° | 1.42 |
| 4 | C1-P2-C4-C5 74° | 1.48 |
| 5 | C1-P2-C4-C5 -163° | 1.70 |

**CP(C)[C@H]1CC[C@@H]2CCNCC[C@@H]2CC1**

| conformer | shape | relative energy (kcal/mol) |
| --- | --- | --- |
| 1 | C1-P2-C4-C5 171° | 0.00 |
| 2 | C1-P2-C4-C5 72° | 0.43 |
| 3 | C1-P2-C4-C5 60° | 0.87 |
| 4 | C1-P2-C4-C5 -42° | 1.27 |
| 5 | C1-P2-C4-C5 67° | 2.25 |